## Computed reaction thermochemistry (isolated molecules, 298.15 K, machine-learned potential, ±0.02 eV)

| reaction | ΔH (eV) | ΔG (eV) |
| --- | --- | --- |
| Cn1ncnc1C(N)=O + O[N+](=O)[O-] ⇌ Cn1nc([N+](=O)[O-])nc1C(N)=O + O | -0.950 | -0.891 |
| CC([SiH3])C(=O)O + C ⇌ CC + O=C(O)C[SiH3] | 0.130 | 0.098 |
| C#Cc1cc(N)[nH]n1 + ClCl ⇌ C#Cc1n[nH]c(N)c1Cl + Cl | -1.156 | -1.135 |
| CSCCCCN + C ⇌ CCCSC + CCN | 0.124 | 0.008 |
| CSC(O)CC(F)(F)F + ClCl ⇌ CSC(O)(Cl)CC(F)(F)F + Cl | -1.233 | -1.160 |
| ON=Cc1cnn[nH]1 + C ⇌ C=NO + Cc1cnn[nH]1 | 0.376 | 0.258 |
| CC#CCO[N+](=O)[O-] + C ⇌ C#CC + CCO[N+](=O)[O-] | 0.072 | 0.064 |
| CC([SiH3])OO ⇌ CC(=O)[SiH3] + O | -2.479 | -2.972 |
| C=CN(C)CF + BrBr ⇌ CN(CF)C(Br)CBr | -1.139 | -0.665 |
| Cc1cc(CO)cs1 + O[N+](=O)[O-] ⇌ Cc1scc(CO)c1[N+](=O)[O-] + O | -1.308 | -1.184 |
| C=CC=CCC=C + ClCl ⇌ C=CC=CC(Cl)C=C + Cl | -1.280 | -1.255 |
| C=CCCC(C)OC + ClCl ⇌ C=CCCC(C)OCCl + Cl | -1.432 | -1.385 |